Conformers, computed (isolated molecules, atoms numbered as in the SMILES, hydrogens last, from a machine-learned potential, ±0.004 eV)

**N[C@H](Cl)COC(F)(F)F**

| conformer | shape | ΔE (eV) |
| --- | --- | --- |
| 1 | H10-N1-C2-Cl3 65°; N1-C2-C4-O5 56°; C2-C4-O5-C6 180°; C4-O5-C6-F7 61° | 0.000 |
| 2 | H10-N1-C2-Cl3 59°; N1-C2-C4-O5 -67°; C2-C4-O5-C6 173°; C4-O5-C6-F7 177° | 0.037 |
| 3 | H10-N1-C2-Cl3 60°; N1-C2-C4-O5 -60°; C2-C4-O5-C6 -97°; C4-O5-C6-F7 56° | 0.039 |
| 4 | H10-N1-C2-Cl3 56°; N1-C2-C4-O5 -173°; C2-C4-O5-C6 -175°; C4-O5-C6-F7 61° | 0.042 |
| 5 | H10-N1-C2-Cl3 56°; N1-C2-C4-O5 179°; C2-C4-O5-C6 98°; C4-O5-C6-F7 63° | 0.056 |

**CC(=O)Nc1cncc(-c2ccccc2)c1**

| conformer | shape | ΔE (eV) |
| --- | --- | --- |
| 1 | C1-C2-N4-C5 176°; C2-N4-C5-C6 -172°; C8-C9-C10-C11 -37° | 0.000 |
| 2 | C1-C2-N4-C5 -177°; C2-N4-C5-C6 -5°; C8-C9-C10-C11 140° | 0.066 |
| 3 | C1-C2-N4-C5 -3°; C2-N4-C5-C6 -136°; C8-C9-C10-C11 -39° | 0.135 |
| 4 | C1-C2-N4-C5 -2°; C2-N4-C5-C6 50°; C8-C9-C10-C11 -140° | 0.147 |